Conformers (calculated, isolated molecules, atoms numbered as in the SMILES, hydrogens last, ±0.4 kJ/mol):

C=CCOC(=O)[C@H]1SCOC[C@H]1[Si](C)(C)CC(F)F

{"conformer": "1", "shape": "C1-C2-C3-O4 117°; C2-C3-O4-C5 78°; C3-O4-C5-O6 5°; O4-C5-C7-S8 88°; C11-C12-Si13-C14 -80°; C5 on C7 axial; Si13 on C12 equatorial", "delta_e_kj_per_mol": 0.0}
{"conformer": "2", "shape": "C1-C2-C3-O4 0°; C2-C3-O4-C5 176°; C3-O4-C5-O6 -1°; O4-C5-C7-S8 -69°; C11-C12-Si13-C14 -58°; C5 on C7 axial; Si13 on C12 equatorial", "delta_e_kj_per_mol": 3.3}
{"conformer": "3", "shape": "C1-C2-C3-O4 -123°; C2-C3-O4-C5 -173°; C3-O4-C5-O6 -3°; O4-C5-C7-S8 162°; C11-C12-Si13-C14 -49°; C5 on C7 equatorial; Si13 on C12 axial", "delta_e_kj_per_mol": 5.4}
{"conformer": "4", "shape": "C1-C2-C3-O4 -120°; C2-C3-O4-C5 89°; C3-O4-C5-O6 -5°; O4-C5-C7-S8 -57°; C11-C12-Si13-C14 -70°; C5 on C7 axial; Si13 on C12 equatorial", "delta_e_kj_per_mol": 6.6}
{"conformer": "5", "shape": "C1-C2-C3-O4 -123°; C2-C3-O4-C5 -175°; C3-O4-C5-O6 0°; O4-C5-C7-S8 169°; C11-C12-Si13-C14 -46°; C5 on C7 equatorial; Si13 on C12 axial", "delta_e_kj_per_mol": 6.6}

NCCC=C=CCF

{"conformer": "1", "shape": "H9-N1-C2-C3 -62°; N1-C2-C3-C4 -64°; C2-C3-C4-C5 109°; C5-C6-C7-F8 -119°", "delta_e_kj_per_mol": 0.0}
{"conformer": "2", "shape": "H9-N1-C2-C3 -59°; N1-C2-C3-C4 68°; C2-C3-C4-C5 -101°; C5-C6-C7-F8 2°", "delta_e_kj_per_mol": 1.1}
{"conformer": "3", "shape": "H9-N1-C2-C3 171°; N1-C2-C3-C4 -63°; C2-C3-C4-C5 -126°; C5-C6-C7-F8 -118°", "delta_e_kj_per_mol": 1.3}
{"conformer": "4", "shape": "H9-N1-C2-C3 71°; N1-C2-C3-C4 63°; C2-C3-C4-C5 124°; C5-C6-C7-F8 -118°", "delta_e_kj_per_mol": 1.5}
{"conformer": "5", "shape": "H9-N1-C2-C3 -62°; N1-C2-C3-C4 -67°; C2-C3-C4-C5 -12°; C5-C6-C7-F8 -5°", "delta_e_kj_per_mol": 2.2}